Computed bond dissociation enthalpies (isolated molecules, 298.15 K, ±0.5 kcal/mol)

CB(C)CN:

bond: radicals formed, bond dissociation enthalpy (kcal/mol)
- C-B: [CH3] + C[B]CN, 104.0
- C-B: C[B]C + [CH2]N, 93.1
- C-N: [CH2]B(C)C + [NH2], 77.3
- C-H: [CH2]B(C)CN + [H], 96.3
- C-H: CB(C)[CH]N + [H], 74.2
- N-H: CB(C)C[NH] + [H], 97.9

C(=Cc1cccs1)c1ccncc1:

- C-C: [CH]=Cc1ccncc1 + [c]1cccs1, 123.6
- C-C: [CH]=Cc1cccs1 + [c]1ccncc1, 117.6
- C-H: [C](=Cc1cccs1)c1ccncc1 + [H], 106.0
- C-H: [C](=Cc1ccncc1)c1cccs1 + [H], 102.6
- C-H: [c]1ccsc1C=Cc1ccncc1 + [H], 115.7
- C-H: [c]1csc(C=Cc2ccncc2)c1 + [H], 115.7
- C-H: [c]1ccc(C=Cc2ccncc2)s1 + [H], 117.6
- C-H: [c]1cnccc1C=Cc1cccs1 + [H], 112.4
- C-H: [c]1cc(C=Cc2cccs2)ccn1 + [H], 107.3

CC(C)(C)CN=C[SiH3]:

- C-C: [CH3] + C[C](C)CN=C[SiH3], 88.1
- C-C: C[C](C)C + [CH2]N=C[SiH3], 74.5
- C-N: [CH2]C(C)(C)C + [N]=C[SiH3], 70.9
- C-Si: [CH]=NCC(C)(C)C + [SiH3], 80.8
- C-H: [CH2]C(C)(C)CN=C[SiH3] + [H], 102.6
- C-H: CC(C)(C)[CH]N=C[SiH3] + [H], 84.8
- C-H: CC(C)(C)CN=[C][SiH3] + [H], 89.0
- Si-H: CC(C)(C)CN=C[SiH2] + [H], 89.9

CSCC(=O)OCC1CC1:

- C-S: [CH3] + O=C(C[S])OCC1CC1, 75.0
- C-S: C[S] + [CH2]C(=O)OCC1CC1, 68.3
- C-C: [CH2]SC + O=[C]OCC1CC1, 84.4
- C-O: CSC[C]=O + [O]CC1CC1, 99.2
- C-O: CSCC([O])=O + [CH2]C1CC1, 84.3
- C-C: [CH2]OC(=O)CSC + [CH]1CC1, 98.9
- C-H: [CH2]SCC(=O)OCC1CC1 + [H], 94.6
- C-H: CS[CH]C(=O)OCC1CC1 + [H], 86.1
- C-H: CSCC(=O)O[CH]C1CC1 + [H], 96.1
- C-H: CSCC(=O)OC[C]1CC1 + [H], 107.2
- C-H: CSCC(=O)OCC1[CH]C1 + [H], 109.1

CC(=O)Oc1cc(S)nc(C(C)(C)C)c1:

- C-C: [CH3] + CC(C)(C)c1cc(O[C]=O)cc(S)n1, 94.8
- C-O: C[C]=O + CC(C)(C)c1cc([O])cc(S)n1, 81.9
- C-O: CC([O])=O + CC(C)(C)c1c[c]cc(S)n1, 99.7
- C-S: CC(=O)Oc1c[c]nc(C(C)(C)C)c1 + [SH], 84.7
- C-C: CC(=O)Oc1c[c]nc(S)c1 + C[C](C)C, 97.6
- C-C: C[C](C)c1cc(OC(C)=O)cc(S)n1 + [CH3], 76.1
- C-H: [CH2]C(=O)Oc1cc(S)nc(C(C)(C)C)c1 + [H], 98.5
- C-H: CC(=O)Oc1[c]c(S)nc(C(C)(C)C)c1 + [H], 114.4
- S-H: CC(=O)Oc1cc([S])nc(C(C)(C)C)c1 + [H], 86.1
- C-H: [CH2]C(C)(C)c1cc(OC(C)=O)cc(S)n1 + [H], 102.7
- C-H: CC(=O)Oc1[c]c(C(C)(C)C)nc(S)c1 + [H], 113.1

CS(=O)(=O)CC=NO:

- C-S: [CH3] + O=[S](=O)CC=NO, 73.3
- C-S: C[S](=O)=O + [CH2]C=NO, 57.0
- C-C: [CH2]S(C)(=O)=O + [CH]=NO, 99.5
- N-O: CS(=O)(=O)CC=[N] + [OH], 63.1
- C-H: [CH2]S(=O)(=O)CC=NO + [H], 104.6
- C-H: CS(=O)(=O)[CH]C=NO + [H], 89.3
- C-H: CS(=O)(=O)C[C]=NO + [H], 107.2
- O-H: CS(=O)(=O)CC=N[O] + [H], 84.7

Brc1c[nH]c2cc(Cc3ccccc3)ccc12:

- C-Br: [Br] + [c]1c[nH]c2cc(Cc3ccccc3)ccc12, 87.8
- C-C: Brc1c[nH]c2c[c]ccc12 + [CH2]c1ccccc1, 91.0
- C-C: [CH2]c1ccc2c(Br)c[nH]c2c1 + [c]1ccccc1, 89.8
- C-H: Brc1[c][nH]c2cc(Cc3ccccc3)ccc12 + [H], 120.7
- N-H: BrC1=C[N]c2cc(Cc3ccccc3)ccc21 + [H], 88.5
- C-H: Brc1c[nH]c2[c]c(Cc3ccccc3)ccc12 + [H], 113.6
- C-H: Brc1c[nH]c2cc([CH]c3ccccc3)ccc12 + [H], 82.3
- C-H: Brc1c[nH]c2cc(Cc3[c]cccc3)ccc12 + [H], 112.5
- C-H: Brc1c[nH]c2cc(Cc3c[c]ccc3)ccc12 + [H], 112.4
- C-H: Brc1c[nH]c2cc(Cc3cc[c]cc3)ccc12 + [H], 112.8
- C-H: Brc1c[nH]c2cc(Cc3ccccc3)[c]cc12 + [H], 112.8
- C-H: Brc1c[nH]c2cc(Cc3ccccc3)c[c]c12 + [H], 113.7

CC(C)(C)CCC=O:

- C-C: [CH3] + C[C](C)CCC=O, 87.1
- C-C: C[C](C)C + [CH2]CC=O, 85.8
- C-C: [CH2]C(C)(C)C + [CH2]C=O, 82.5
- C-C: [CH2]CC(C)(C)C + [CH]=O, 83.2
- C-H: [CH2]C(C)(C)CCC=O + [H], 102.3
- C-H: CC(C)(C)[CH]CC=O + [H], 99.6
- C-H: CC(C)(C)C[CH]C=O + [H], 89.5
- C-H: CC(C)(C)CC[C]=O + [H], 89.1